# Geometry and vibrations of CN(/C=C\[C@@H]1CO1)CC1CC1, C9H15NO, calculated (gas phase, Å, at the energy minimum)

Frequencies (harmonic, cm-1): 29, 45, 57, 84, 123, 176, 252, 256, 296, 327, 352, 375, 445, 488, 564, 720, 739, 779, 794, 813, 817, 850, 896, 911, 958, 960, 963, 1020, 1051, 1072, 1079, 1101, 1125, 1138, 1150, 1160, 1171, 1186, 1203, 1223, 1256, 1278, 1290, 1308, 1359, 1378, 1427, 1436, 1464, 1473, 1483, 1498, 1503, 1518, 1528, 1538, 1691, 3004, 3019, 3075, 3079, 3102, 3134, 3140, 3145, 3151, 3158, 3162, 3185, 3195, 3227, 3240
Zero-point energy: 6.211 eV
Entropy at 298.15 K (vibrations below 60 cm^-1 counted as 60): 451.0 J/(mol K)
Rotational constants (GHz): 2.873, 0.464, 0.451

26
CN(/C=C\[C@@H]1CO1)CC1CC1 C9H15NO
H 1.2272 0.4422 -3.2391
C 1.2026 0.2418 2.5104
C 1.8691 0.2624 3.8101
C -1.4051 -0.4326 -1.1044
H -0.3723 1.7286 1.2536
H -0.1699 -1.4178 -4.2070
N -0.9332 0.0354 0.1838
C -0.5691 -0.9131 1.1046
C -0.4041 1.3796 0.2240
H -1.6765 -0.4680 -3.8320
C -0.6546 -0.6984 -3.5659
O 0.7899 1.1606 3.5561
C 0.1785 0.4117 -2.9871
C 0.2836 -0.8535 2.1496
H 1.6450 -0.5260 4.5189
H 2.8416 0.7274 3.9136
H -0.2905 1.3785 -2.8734
H 0.5950 1.4638 -0.2139
H 1.7091 0.7509 1.7013
C -0.3099 -0.7016 -2.1048
H 0.2735 -1.7113 2.8079
H -1.1144 -1.8404 0.9691
H -1.0742 2.0276 -0.3411
H 0.4299 -1.4228 -1.7816
H -2.0869 0.3173 -1.5167
H -1.9842 -1.3423 -0.9359